**Computed conformers (isolated molecules, atoms numbered as in the SMILES, hydrogens last, from a machine-learned potential, ±0.4 kJ/mol)**

**Fc1ccc([C@H]2CCC=C2CCl)cc1**

conformer: shape, ΔE (kJ/mol)
1: C4-C5-C6-C7 121°; C9-C10-C11-Cl12 -114°, 0.00
2: C4-C5-C6-C7 -51°; C9-C10-C11-Cl12 -120°, 1.36
3: C4-C5-C6-C7 -64°; C9-C10-C11-Cl12 1°, 4.61
4: C4-C5-C6-C7 102°; C9-C10-C11-Cl12 2°, 5.05
5: C4-C5-C6-C7 118°; C9-C10-C11-Cl12 92°, 10.27

**N#CC1=CCC[C@H]1CC(=O)O**

1: C6-C7-C8-C9 -67°; C7-C8-C9-O10 -10°; C8-C9-O11-H20 178°, 0.00
2: C6-C7-C8-C9 -61°; C7-C8-C9-O10 113°; C8-C9-O11-H20 179°, 4.39
3: C6-C7-C8-C9 -167°; C7-C8-C9-O10 27°; C8-C9-O11-H20 -180°, 5.24
4: C6-C7-C8-C9 58°; C7-C8-C9-O10 -90°; C8-C9-O11-H20 -178°, 8.00
5: C6-C7-C8-C9 174°; C7-C8-C9-O10 -127°; C8-C9-O11-H20 -176°, 8.90